Conformers of CS[C@@H]1C[C@@H](S)C[C@@H]1C#N, computed (gas phase, atoms numbered as in the SMILES, hydrogens last, from a machine-learned potential, ±0.1 kcal/mol)

conformer: shape | energy above the lowest (kcal/mol)
1: C1-S2-C3-C4 -161°; C4-C5-S6-H18 -60° | 0.00
2: C1-S2-C3-C4 -161°; C4-C5-S6-H18 61° | 0.19
3: C1-S2-C3-C4 -176°; C4-C5-S6-H18 -177° | 0.59
4: C1-S2-C3-C4 39°; C4-C5-S6-H18 -67° | 0.71
5: C1-S2-C3-C4 -174°; C4-C5-S6-H18 60° | 0.75